**Reaction energies, computed (gas phase, 298.15 K, ±0.4 to 0.9 kcal/mol)**

| reaction | ΔH (kcal/mol) | ΔG (kcal/mol) | log10 K |
| --- | --- | --- | --- |
| NCC1COCO1 + chlorine, ClCl = NCC1(Cl)COCO1 + hydrogen chloride, Cl | -35.0 | -34.4 | 25.2 |
| NCC1COCO1 + methane, C = CC1COCO1 + methylamine, CN | 4.9 | 2.5 | -1.8 |
| NCC1COCO1 + chlorine, ClCl = NCC1COC(Cl)O1 + hydrogen chloride, Cl | -36.7 | -35.9 | 26.3 |
| Nc1ccc(C2COCO2)cc1 + chlorine, ClCl = Nc1ccc(C2COC(Cl)O2)cc1 + hydrogen chloride, Cl | -37.2 | -36.0 | 26.4 |
| Nc1ccc(C2COCO2)cc1 + nitric acid, O[N+](=O)[O-] = Nc1ccc(C2COCO2)cc1[N+](=O)[O-] + water, O | -32.4 | -30.7 | 22.5 |
| Nc1ccc(C2COCO2)cc1 + chlorine, ClCl = Nc1ccc(C2(Cl)COCO2)cc1 + hydrogen chloride, Cl | -33.2 | -32.3 | 23.7 |
| Nc1ccc(C2COCO2)cc1 + chlorine, ClCl = Nc1ccc(C2COCO2)cc1Cl + hydrogen chloride, Cl | -30.6 | -29.8 | 21.8 |
| Nc1ccc(C2COCO2)cc1 + nitric acid, O[N+](=O)[O-] = Nc1ccc(C2COCO2)c([N+](=O)[O-])c1 + water, O | -30.0 | -27.7 | 20.3 |
| Nc1ccc(C2COCO2)cc1 + chlorine, ClCl = Nc1ccc(C2COCO2)c(Cl)c1 + hydrogen chloride, Cl | -30.1 | -29.2 | 21.4 |
| O=C(O)CC1COCO1 + methane, C = CCC1COCO1 + formic acid, O=CO | 9.6 | 7.5 | -5.5 |
| O=C(O)CC1COCO1 + chlorine, ClCl = O=C(O)CC1(Cl)COCO1 + hydrogen chloride, Cl | -32.4 | -31.5 | 23.1 |
| O=C(O)CC1COCO1 + methanol, CO = COC(=O)CC1COCO1 + water, O | -4.9 | -3.7 | 2.7 |
| O=C(O)CC1COCO1 + methane, C = acetic acid, CC(=O)O + CC1COCO1 | 2.2 | -0.5 | 0.4 |
| O=C(O)CC1COCO1 + methylamine, CN = CNC(=O)CC1COCO1 + water, O | -7.0 | -6.3 | 4.6 |
| O=C(O)CC1COCO1 = CC1COCO1 + carbon dioxide, O=C=O | -6.8 | -17.6 | 12.9 |
| O=C(O)CC1COCO1 + chlorine, ClCl = O=C(O)CC1OCOC1Cl + hydrogen chloride, Cl | -33.0 | -32.5 | 23.8 |
| O=[N+]([O-])c1ccc(C2COCO2)cc1 + nitric acid, O[N+](=O)[O-] = O=[N+]([O-])c1ccc(C2COCO2)cc1[N+](=O)[O-] + water, O | -19.0 | -17.3 | 12.7 |
| O=[N+]([O-])c1ccc(C2COCO2)cc1 + chlorine, ClCl = O=[N+]([O-])c1ccc(C2COCO2)c(Cl)c1 + hydrogen chloride, Cl | -28.9 | -27.8 | 20.4 |
| O=[N+]([O-])c1ccc(C2COCO2)cc1 + 3 hydrogen, [H][H] = Nc1ccc(C2COCO2)cc1 + 2 water, O | -109.3 | -106.2 | 77.9 |
| O=[N+]([O-])c1ccc(C2COCO2)cc1 + nitric acid, O[N+](=O)[O-] = O=[N+]([O-])c1ccc(C2COCO2)c([N+](=O)[O-])c1 + water, O | -26.7 | -24.4 | 17.9 |
| O=[N+]([O-])c1ccc(C2COCO2)cc1 + chlorine, ClCl = O=[N+]([O-])c1ccc(C2OCOC2Cl)cc1 + hydrogen chloride, Cl | -32.8 | -31.7 | 23.2 |
| O=[N+]([O-])c1ccc(C2COCO2)cc1 + chlorine, ClCl = O=[N+]([O-])c1ccc(C2COC(Cl)O2)cc1 + hydrogen chloride, Cl | -36.1 | -35.0 | 25.6 |
| O=[N+]([O-])c1ccc(C2COCO2)cc1 + chlorine, ClCl = O=[N+]([O-])c1ccc(C2COCO2)cc1Cl + hydrogen chloride, Cl | -22.1 | -21.5 | 15.8 |
| OB(O)C1COCO1 + chlorine, ClCl = OB(O)C1COC(Cl)O1 + hydrogen chloride, Cl | -37.0 | -35.9 | 26.3 |
| OB(O)C1COCO1 + chlorine, ClCl = OB(O)C1(Cl)COCO1 + hydrogen chloride, Cl | -32.9 | -32.2 | 23.6 |
| OC1COCO1 = C1=COCO1 + water, O | 17.9 | 6.7 | -4.9 |
| OC1COCO1 = O=C1COCO1 + hydrogen, [H][H] | 6.4 | -2.2 | 1.6 |
| OC1COCO1 + chlorine, ClCl = OC1OCOC1Cl + hydrogen chloride, Cl | -31.7 | -31.1 | 22.8 |
| OC1COCO1 + chlorine, ClCl = OC1COC(Cl)O1 + hydrogen chloride, Cl | -34.5 | -34.1 | 25.0 |